**Heats of reaction (computed, isolated molecules, 298.15 K, from a machine-learned potential, ±0.03 eV)**

reaction	type	ΔH (eV)	ΔG (eV)	log10 K
CN=C(C)c1ccccc1 + O[N+](=O)[O-] (nitric acid) = CN=C(C)c1cccc([N+](=O)[O-])c1 + O (water)	nitration of the aromatic ring with nitric acid	-1.351	-1.288	21.8
CN=C(C)c1ccccc1 + C (methane) = CC (ethane) + CN=Cc1ccccc1	exchange of groups with methane	0.133	0.102	-1.7
CN=C(C)c1ccccc1 + ClCl (chlorine) = CN=C(C)c1ccc(Cl)cc1 + Cl (hydrogen chloride)	chlorination of the aromatic ring	-1.288	-1.269	21.4
CN=C(C)c1ccccc1 + ClCl (chlorine) = CN=C(C)c1cccc(Cl)c1 + Cl (hydrogen chloride)	chlorination of the aromatic ring	-1.282	-1.262	21.3
CN=C(C)c1ccccc1 + ClCl (chlorine) = CC(=NCCl)c1ccccc1 + Cl (hydrogen chloride)	chlorination of a saturated carbon	-1.272	-1.228	20.8
CN=C(C)c1ccccc1 + ClCl (chlorine) = CN=C(CCl)c1ccccc1 + Cl (hydrogen chloride)	chlorination of a saturated carbon	-1.112	-1.084	18.3
CN=C(C)c1ccccc1 + [H][H] (hydrogen) = CNC(C)c1ccccc1	hydrogenation of the C=N bond	-0.853	-0.456	7.7
CN=C(C)c1ccccc1 + O[N+](=O)[O-] (nitric acid) = CN=C(C)c1ccc([N+](=O)[O-])cc1 + O (water)	nitration of the aromatic ring with nitric acid	-1.335	-1.280	21.6
CC(=O)c1ccnc([N+](=O)[O-])c1 + C (methane) = CC (ethane) + O=Cc1ccnc([N+](=O)[O-])c1	exchange of groups with methane	0.435	0.397	-6.7
CC(=O)c1ccnc([N+](=O)[O-])c1 + CN (methylamine) = CN=C(C)c1ccnc([N+](=O)[O-])c1 + O (water)	imine formation with methylamine	-0.098	-0.045	0.8
CC(=O)c1ccnc([N+](=O)[O-])c1 + C#N (hydrogen cyanide) = CC(O)(C#N)c1ccnc([N+](=O)[O-])c1	addition of hydrogen cyanide to the carbonyl group	-0.324	0.173	-2.9
CC(=O)c1ccnc([N+](=O)[O-])c1 + ClCl (chlorine) = O=C(CCl)c1ccnc([N+](=O)[O-])c1 + Cl (hydrogen chloride)	chlorination of a saturated carbon	-1.002	-0.972	16.4
CC(=O)c1ccnc([N+](=O)[O-])c1 + O[N+](=O)[O-] (nitric acid) = CC(=O)c1ccnc([N+](=O)[O-])c1[N+](=O)[O-] + O (water)	nitration of the aromatic ring with nitric acid	-0.642	-0.578	9.8
CC(=O)c1ccnc([N+](=O)[O-])c1 + 3 [H][H] (hydrogen) = CC(=O)c1ccnc(N)c1 + 2 O (water)	reduction of the nitro group with hydrogen	-5.142	-4.997	84.5
CC(=O)c1ccnc([N+](=O)[O-])c1 + O[N+](=O)[O-] (nitric acid) = CC(=O)c1cc([N+](=O)[O-])nc([N+](=O)[O-])c1 + O (water)	nitration of the aromatic ring with nitric acid	-1.054	-0.994	16.8
CC(=O)c1ccnc([N+](=O)[O-])c1 + CO (methanol) = COC(C)(O)c1ccnc([N+](=O)[O-])c1	addition of methanol to the carbonyl group	-0.411	0.163	-2.8
CC(=O)NC1CNCCO1 + ClCl (chlorine) = CC(=O)NC1OCCNC1Cl + Cl (hydrogen chloride)	chlorination of a saturated carbon	-1.404	-1.407	23.8
CC(=O)NC1CNCCO1 + ClCl (chlorine) = O=C(CCl)NC1CNCCO1 + Cl (hydrogen chloride)	chlorination of a saturated carbon	-1.175	-1.157	19.6
CC(=O)NC1CNCCO1 + C (methane) = CC (ethane) + O=CNC1CNCCO1	exchange of groups with methane	0.392	0.348	-5.9
CC(=O)NC1CNCCO1 + O (water) = CC(=O)O (acetic acid) + NC1CNCCO1	hydrolysis of the C(=O)-N bond	0.054	-0.015	0.2